Computed geometry and vibrations of CC(C)(C)c1nn(CCCc2cnc(F)[nH]2)cc1CN, C14H22FN5 (gas phase, Å, at the energy minimum)

42
CC(C)(C)c1nn(CCCc2cnc(F)[nH]2)cc1CN C14H22FN5
C 1.4209 1.4647 -1.0752
C 1.2015 0.2768 -0.1663
N 0.1938 -0.5665 -0.4080
N -2.5644 -0.6553 -1.2278
H -5.4045 -1.3212 0.1747
H 2.8477 2.0713 -2.5864
H 0.3988 2.5116 -2.6509
H -2.5357 -3.1012 1.5573
H 2.5177 2.7225 0.3360
H -1.5606 -0.4904 -1.2842
N 2.8599 1.3587 2.7328
H 3.7787 -0.3564 2.0266
H -1.4156 -2.2093 2.5799
H 1.5645 -2.0263 2.1336
C 1.3334 -1.3337 1.3409
H 2.3279 0.8697 3.4416
F -3.1177 -0.4863 -3.4588
C 0.2226 1.6513 -2.0051
C 1.6042 2.7459 -0.2564
C 1.9625 -0.1685 0.9459
H 2.5426 0.3296 -2.5446
H -3.3534 -0.8286 2.0396
C 2.6709 1.2192 -1.9284
H 3.7694 0.9761 0.9063
C -3.4844 -0.7028 -2.2096
H 3.5568 1.0787 -1.3099
H 1.6730 3.6023 -0.9281
C -3.2562 -0.9224 -0.0555
C -2.5876 -0.9639 1.2761
N 0.2914 -1.5419 0.5140
H -1.9001 -0.1197 1.3675
H 2.2619 2.1073 2.4067
H 0.0712 0.7779 -2.6380
H -0.2132 -3.5076 0.8791
C -0.7146 -2.5851 0.5893
H 0.7566 2.9066 0.4110
H -1.1056 -2.7187 -0.4168
C 3.1531 0.4419 1.6271
H -0.6934 1.8311 -1.4418
C -1.8342 -2.2649 1.5725
N -4.6871 -0.9657 -1.8210
C -4.5523 -1.1068 -0.4460

Harmonic vibrations (cm^-1): 19, 40, 52, 58, 81, 94, 114, 135, 156, 172, 188, 203, 227, 255, 275, 285, 297, 302, 319, 323, 341, 359, 383, 394, 412, 458, 486, 502, 547, 585, 608, 617, 664, 683, 694, 724, 751, 767, 799, 818, 828, 842, 854, 876, 885, 916, 949, 954, 964, 992, 1006, 1031, 1048, 1050, 1052, 1057, 1094, 1100, 1121, 1163, 1179, 1185, 1193, 1209, 1245, 1248, 1254, 1291, 1292, 1310, 1363, 1369, 1377, 1385, 1396, 1397, 1400, 1406, 1409, 1427, 1428, 1476, 1482, 1485, 1486, 1490, 1492, 1497, 1500, 1504, 1509, 1516, 1533, 1538, 1591, 1594, 1640, 1669, 3030, 3032, 3035, 3036, 3040, 3061, 3073, 3085, 3098, 3105, 3106, 3109, 3112, 3116, 3120, 3123, 3133, 3242, 3257, 3402, 3498, 3579
Zero-point energy: 946 kJ/mol
Entropy at 298.15 K (vibrations below 60 cm^-1 counted as 60): 602.2 J/(mol K)
Rotational constants (GHz): 0.529, 0.221, 0.177